Calculated conformers (isolated molecules, atoms numbered as in the SMILES, hydrogens last, ±0.4 kJ/mol)

COC(=O)[C@@H]1CCC(=O)[C@H](C(C)=O)C1:

| conformer | shape | energy above the lowest (kJ/mol) |
| --- | --- | --- |
| 1 | C1-O2-C3-O4 1°; O2-C3-C5-C6 -167°; C8-C10-C11-C12 74° | 0.00 |
| 2 | C1-O2-C3-O4 -1°; O2-C3-C5-C6 -85°; C8-C10-C11-C12 71° | 1.98 |
| 3 | C1-O2-C3-O4 -1°; O2-C3-C5-C6 53°; C8-C10-C11-C12 75° | 2.69 |
| 4 | C1-O2-C3-O4 -1°; O2-C3-C5-C6 43°; C8-C10-C11-C12 73° | 2.84 |
| 5 | C1-O2-C3-O4 1°; O2-C3-C5-C6 -159°; C8-C10-C11-C12 -53° | 5.17 |

COC(=O)[C@@H]1CCC(=O)[C@@H](C(C)C)C1:

| conformer | shape | energy above the lowest (kJ/mol) |
| --- | --- | --- |
| 1 | C1-O2-C3-O4 0°; O2-C3-C5-C6 176°; C8-C10-C11-C12 -161° | 0.00 |
| 2 | C1-O2-C3-O4 0°; O2-C3-C5-C6 174°; C8-C10-C11-C12 -68° | 0.44 |
| 3 | C1-O2-C3-O4 0°; O2-C3-C5-C6 -49°; C8-C10-C11-C12 -163° | 1.33 |
| 4 | C1-O2-C3-O4 0°; O2-C3-C5-C6 -45°; C8-C10-C11-C12 62° | 4.62 |

COC(=O)[C@@H]1CCC(=O)[C@@H](C(N)=O)C1:

| conformer | shape | energy above the lowest (kJ/mol) |
| --- | --- | --- |
| 1 | C1-O2-C3-O4 0°; O2-C3-C5-C6 -75°; C8-C10-C11-N12 -52°; C10-C11-N12-H24 -1° | 0.00 |
| 2 | C1-O2-C3-O4 1°; O2-C3-C5-C6 -164°; C8-C10-C11-N12 -55°; C10-C11-N12-H24 179° | 1.13 |
| 3 | C1-O2-C3-O4 0°; O2-C3-C5-C6 -166°; C8-C10-C11-N12 -54°; C10-C11-N12-H24 174°; hydrogen bond N12-H···O9 2.16 Å | 4.33 |
| 4 | C1-O2-C3-O4 -1°; O2-C3-C5-C6 103°; C8-C10-C11-N12 -53°; C10-C11-N12-H24 -179° | 4.40 |